Distorted molecules, calculated positions (Å) and forces (kcal/mol/Å, ±0.2). Atoms in the order of the SMILES, hydrogens last

S=C(Nc1ccc(Cl)cc1)Nc1ccco1

Energy above the relaxed shape: 240.7 kcal/mol

| atom | x (Å) | y (Å) | z (Å) | Fx (kcal/mol/Å) | Fy (kcal/mol/Å) | Fz (kcal/mol/Å) |
| --- | --- | --- | --- | --- | --- | --- |
| S1 | -1.068 | -0.301 | -2.975 | 10.1 | 13.8 | 17.5 |
| C2 | -0.056 | 0.192 | -1.742 | 43.7 | -20.8 | -25.1 |
| N3 | -0.239 | 0.130 | -0.395 | 28.9 | 14.1 | -12.1 |
| C4 | -1.344 | -0.255 | 0.285 | -105.7 | -28.3 | 3.6 |
| C5 | -1.287 | -1.093 | 1.431 | -24.2 | -21.3 | 27.2 |
| C6 | -2.364 | -1.611 | 2.177 | -11.8 | 311.4 | -500.0 |
| C7 | -3.729 | -1.083 | 1.483 | 57.1 | -361.1 | 620.6 |
| Cl8 | -5.096 | -1.659 | 2.565 | 14.1 | 18.1 | -31.6 |
| C9 | -3.696 | -0.566 | 0.513 | -113.6 | 319.9 | -531.0 |
| C10 | -2.639 | -0.054 | -0.156 | 88.0 | 63.5 | -92.5 |
| N11 | 1.314 | 0.556 | -2.074 | -56.8 | -7.2 | -9.3 |
| C12 | 2.256 | 0.811 | -1.184 | 98.2 | 5.0 | 66.1 |
| C13 | 2.588 | 1.539 | -0.070 | -100.3 | 89.4 | -14.0 |
| C14 | 3.813 | 1.320 | 0.449 | 58.8 | -59.8 | 17.0 |
| C15 | 4.185 | 0.221 | -0.376 | 382.1 | 120.6 | 408.0 |
| O16 | 3.514 | 0.040 | -1.207 | -339.6 | -156.6 | -424.2 |
| H17 | 0.551 | 0.268 | 0.214 | 13.6 | 4.1 | -8.6 |
| H18 | -0.312 | -1.397 | 1.589 | 45.2 | -17.6 | 27.2 |
| H19 | -2.434 | -2.006 | 2.895 | -23.7 | -234.1 | 406.5 |
| H20 | -4.615 | -0.101 | -0.014 | 17.4 | -31.1 | 26.3 |
| H21 | -2.817 | 0.570 | -1.130 | 8.1 | -31.8 | 48.7 |
| H22 | 1.646 | 0.539 | -3.028 | -22.6 | -1.2 | -3.9 |
| H23 | 1.940 | 2.374 | 0.181 | -0.3 | -4.0 | 7.4 |
| H24 | 4.429 | 1.695 | 1.273 | -20.6 | -0.3 | -9.4 |
| H25 | 5.232 | -0.285 | -0.246 | -46.1 | 14.9 | -14.5 |

CC(C)/C=C(\O)CC(F)F

Energy above the relaxed shape: 117.3 kcal/mol

| atom | x (Å) | y (Å) | z (Å) | Fx (kcal/mol/Å) | Fy (kcal/mol/Å) | Fz (kcal/mol/Å) |
| --- | --- | --- | --- | --- | --- | --- |
| C1 | -0.945 | -0.494 | 2.474 | 43.7 | -61.7 | 19.8 |
| C2 | -0.870 | 0.347 | 1.246 | -83.6 | -60.1 | -21.9 |
| C3 | -0.984 | 1.862 | 1.456 | -121.7 | -93.4 | -18.6 |
| C4 | 0.335 | -0.189 | 0.497 | -111.0 | -24.2 | -134.2 |
| C5 | 0.281 | -0.725 | -0.876 | -98.5 | 73.2 | 182.8 |
| O6 | -0.933 | -1.075 | -1.449 | -1.8 | 28.8 | 17.0 |
| C7 | 1.493 | -0.927 | -1.474 | 38.7 | -69.2 | -153.4 |
| C8 | 1.700 | -0.161 | -2.766 | -156.4 | -43.5 | -69.0 |
| F9 | 1.887 | 1.045 | -2.534 | -11.2 | 158.9 | 56.5 |
| F10 | 2.700 | -0.375 | -3.544 | 67.5 | -80.2 | -42.3 |
| H11 | -0.127 | -0.162 | 3.134 | 11.3 | -22.8 | -3.5 |
| H12 | -0.985 | -1.695 | 2.229 | 16.3 | 71.0 | 14.1 |
| H13 | -1.734 | -0.367 | 3.132 | -52.1 | 15.1 | 16.8 |
| H14 | -1.912 | -0.041 | 0.827 | 43.5 | 23.3 | -11.1 |
| H15 | -1.116 | 2.209 | 0.512 | 12.5 | 49.9 | -53.9 |
| H16 | -1.852 | 2.149 | 2.080 | -7.0 | -14.4 | -15.2 |
| H17 | -0.309 | 2.054 | 2.093 | 140.3 | 59.6 | 80.5 |
| H18 | 1.165 | 0.240 | 0.837 | 88.7 | 25.2 | 24.9 |
| H19 | -1.671 | -0.548 | -0.977 | 45.8 | -29.4 | -19.9 |
| H20 | 2.346 | -0.668 | -0.994 | 51.7 | 3.1 | 56.8 |
| H21 | 1.514 | -1.920 | -1.959 | 10.8 | -10.5 | 21.4 |
| H22 | 0.563 | -0.263 | -3.550 | 72.4 | 1.1 | 52.4 |